A relaxed molecule, calculated positions (nm). Atoms in the order of the SMILES, hydrogens last

**FC(F)(F)O[C@@H]1N[C@H]1C1CC1**

19
FC(F)(F)O[C@@H]1N[C@H]1C1CC1
F 0.2770 0.2099 0.0320
C 0.2962 0.0789 0.0138
F 0.2754 0.0546 -0.1158
F 0.4219 0.0508 0.0419
O 0.2179 0.0044 0.0937
C 0.0787 0.0259 0.0775
N -0.0035 -0.0799 0.1292
C 0.0063 -0.0603 -0.0174
C -0.1174 -0.0160 -0.0871
C -0.2458 -0.0900 -0.0623
C -0.2279 0.0494 -0.0094
H 0.0482 0.1271 0.0997
H 0.0556 -0.1571 0.1579
H 0.0691 -0.1308 -0.0707
H -0.1009 0.0201 -0.1877
H -0.2423 -0.1700 0.0102
H -0.3125 -0.1054 -0.1457
H -0.2819 0.1295 -0.0574
H -0.2139 0.0590 0.0972

Bonds of each atom but hydrogen, with their lengths:
F1: C2 0.1336
C2: F1 0.1336, F3 0.1335, F4 0.1318, O5 0.1344
F3: C2 0.1335
F4: C2 0.1318
O5: C2 0.1344, C6 0.1418
C6: O5 0.1418, N7 0.1436, C8 0.1472, H12 0.1080
N7: C6 0.1436, C8 0.1482, H13 0.1014
C8: C6 0.1472, N7 0.1482, C9 0.1487, H14 0.1084
C9: C8 0.1487, C10 0.1503, C11 0.1501, H15 0.1081
C10: C9 0.1503, C11 0.1502, H16 0.1080, H17 0.1079
C11: C9 0.1501, C10 0.1502, H18 0.1079, H19 0.1079

Angles: F1–C2–F3 107°, F1–C2–F4 108°, F1–C2–O5 112°, F3–C2–F4 108°, F3–C2–O5 113°, F4–C2–O5 108°, C2–O5–C6 115°, O5–C6–N7 114°, O5–C6–C8 118°, N7–C6–C8 61°, C6–N7–C8 61°, C6–C8–N7 58°, C6–C8–C9 122°, N7–C8–C9 117°, C8–C9–C10 119°, C8–C9–C11 120°, C10–C9–C11 60°, C9–C10–C11 60°, C9–C11–C10 60°